**Computed electron affinities of radicals (isolated molecules, 298.15 K, ±1.9 kJ/mol)**

radical	anion	electron affinity (kJ/mol)
[NH]N=CC=CB(O)O	[NH-]N=CC=CB(O)O	218.4
NN=CC=CB([O])O	NN=CC=CB([O-])O	320.2
COC(=O)[CH]C(=O)OCC(F)(F)F	COC(=O)[CH-]C(=O)OCC(F)(F)F	300.6